**Conformers, computed (gas phase, atoms numbered as in the SMILES, hydrogens last, ±0.1 kcal/mol)**

**CC(=O)OCC(C#N)C#N**

| conformer | shape | ΔE (kcal/mol) |
| --- | --- | --- |
| 1 | C1-C2-O4-C5 180°; C2-O4-C5-C6 75°; O4-C5-C6-C7 177° | 0.00 |
| 2 | C1-C2-O4-C5 -180°; C2-O4-C5-C6 -179°; O4-C5-C6-C7 62° | 1.18 |
| 3 | C1-C2-O4-C5 -179°; C2-O4-C5-C6 -177°; O4-C5-C6-C7 -61° | 1.22 |
| 4 | C1-C2-O4-C5 -178°; C2-O4-C5-C6 175°; O4-C5-C6-C7 175° | 1.25 |

**CC(=O)OC[C@@H](C#N)c1ccc(Cl)cc1**

| conformer | shape | ΔE (kcal/mol) |
| --- | --- | --- |
| 1 | C1-C2-O4-C5 -178°; C2-O4-C5-C6 77°; O4-C5-C6-C7 58°; C5-C6-C9-C10 -94° | 0.00 |
| 2 | C1-C2-O4-C5 179°; C2-O4-C5-C6 -73°; O4-C5-C6-C7 -172°; C5-C6-C9-C10 99° | 0.72 |
| 3 | C1-C2-O4-C5 -176°; C2-O4-C5-C6 103°; O4-C5-C6-C7 176°; C5-C6-C9-C10 94° | 1.20 |
| 4 | C1-C2-O4-C5 175°; C2-O4-C5-C6 -104°; O4-C5-C6-C7 -65°; C5-C6-C9-C10 -93° | 1.28 |
| 5 | C1-C2-O4-C5 -180°; C2-O4-C5-C6 -179°; O4-C5-C6-C7 -63°; C5-C6-C9-C10 83° | 1.53 |